## Enthalpies of isomers, computed (gas phase, 298.15 K, machine-learned potential, ±1.2 kJ/mol)

### C15H17FN4O2

| isomer | ΔH relative to the lowest isomer listed (kJ/mol) |
| --- | --- |
| NCc1ncncc1CC[C@@H](F)c1ccc(O)cc1/C=N/O | 0 |
| NCc1ncncc1CC[C@@H](F)c1ccc(O)cc1/C=N\O | 7 |

### C12H14N2O3

| isomer | ΔH relative to the lowest isomer listed (kJ/mol) |
| --- | --- |
| COc1ccc([C@@H]2C(=O)NC(=O)[C@H]2CN)cc1 | 0 |
| COc1ccc([C@@H]2C(=O)NC(=O)[C@@H]2CN)cc1 | 9 |